Calculated conformers (gas phase, atoms numbered as in the SMILES, hydrogens last, ±0.004 eV)

**N[C@@H]1CCCS[C@@H]1C#Cc1cccc2ccccc12**

conformer  shape                                                   relative energy (eV)
1          H20-N1-C2-C3 73°; N1 on C2 axial; C8 on C7 equatorial   0.000
2          H20-N1-C2-C3 174°; N1 on C2 axial; C8 on C7 equatorial  0.111
3          H20-N1-C2-C3 -175°                                      0.174
4          H20-N1-C2-C3 63°                                        0.218
5          H20-N1-C2-C3 70°                                        0.262

**N[C@@H]1CCCSC[C@@H](Sc2ccncc2)[C@H]1/C=N\O**

conformer  shape                                                                                                 relative energy (eV)
1          H20-N1-C2-C3 179°; C7-C8-S9-C10 -77°; C8-S9-C10-C11 132°; C8-C16-C17-N18 -79°; C17-N18-O19-H38 -176°  0.000
2          H20-N1-C2-C3 -63°; C7-C8-S9-C10 -73°; C8-S9-C10-C11 130°; C8-C16-C17-N18 -80°; C17-N18-O19-H38 -176°  0.000
3          H20-N1-C2-C3 -55°; C7-C8-S9-C10 -116°; C8-S9-C10-C11 33°; C8-C16-C17-N18 -73°; C17-N18-O19-H38 -178°  0.039
4          H20-N1-C2-C3 68°; C7-C8-S9-C10 53°; C8-S9-C10-C11 107°; C8-C16-C17-N18 -81°; C17-N18-O19-H38 -179°    0.093
5          H20-N1-C2-C3 -58°; C7-C8-S9-C10 -158°; C8-S9-C10-C11 51°; C8-C16-C17-N18 -72°; C17-N18-O19-H38 -177°  0.119